Computed conformers of COC(=O)O/N=C/c1ccc(NN)cc1 (isolated molecules, atoms numbered as in the SMILES, hydrogens last, ±0.004 eV)

| conformer | shape | energy above the lowest (eV) |
| --- | --- | --- |
| 1 | C1-O2-C3-O4 0°; O2-C3-O5-N6 -179°; C3-O5-N6-C7 -180°; N6-C7-C8-C9 0°; C10-C11-N12-N13 160° | 0.000 |
| 2 | C1-O2-C3-O4 0°; O2-C3-O5-N6 179°; C3-O5-N6-C7 -180°; N6-C7-C8-C9 0°; C10-C11-N12-N13 23° | 0.007 |
| 3 | C1-O2-C3-O4 0°; O2-C3-O5-N6 -180°; C3-O5-N6-C7 180°; N6-C7-C8-C9 179°; C10-C11-N12-N13 -21° | 0.035 |
| 4 | C1-O2-C3-O4 0°; O2-C3-O5-N6 179°; C3-O5-N6-C7 -179°; N6-C7-C8-C9 -178°; C10-C11-N12-N13 161° | 0.047 |